## Tautomers (computed, isolated molecules, 298.15 K, ±3 kJ/mol)

tautomer A                   tautomer B                   ΔH (A to B) (kJ/mol)  ΔG (A to B) (kJ/mol)  B at equilibrium (%)
NC(F)N=C(O)c1ccccc1          NC(F)NC(=O)c1ccccc1          -33                   -35                   >99
NC(N=C(O)c1ccccc1)C(=O)O     NC(NC(=O)c1ccccc1)C(=O)O     -42                   -43                   >99
NC(N=C(O)c1ccccc1)=C(O)O     NC(NC(=O)c1ccccc1)C(=O)O     -118                  -117                  >99
N=C(N=C(O)c1ccccc1)C(O)O     NC(NC(=O)c1ccccc1)C(=O)O     -89                   -90                   >99
N=C(NC(=O)c1ccccc1)C(O)O     NC(NC(=O)c1ccccc1)C(=O)O     -65                   -63                   >99
NC(N=C(O)c1ccccc1)C1CC1      NC(NC(=O)c1ccccc1)C1CC1      -42                   -44                   >99
NC(O)N=C(O)c1ccccc1          NC(O)NC(=O)c1ccccc1          -42                   -42                   >99
NC(S)N=C(O)c1ccccc1          NC(S)NC(=O)c1ccccc1          -41                   -43                   >99
NCC(Br)N=C(O)c1ccccc1        NCC(Br)NC(=O)c1ccccc1        -47                   -50                   >99
NCC(Cl)N=C(O)c1ccccc1        NCC(Cl)NC(=O)c1ccccc1        -53                   -55                   >99
NCC(F)N=C(O)c1ccccc1         NCC(F)NC(=O)c1ccccc1         -48                   -51                   >99
NCC(NC(=O)c1ccccc1)=C(O)O    NCC(NC(=O)c1ccccc1)C(=O)O    -86                   -84                   >99
NCC(N=C(O)c1ccccc1)=C(O)O    NCC(NC(=O)c1ccccc1)C(=O)O    -120                  -118                  >99
NCC(N=C(O)c1ccccc1)C(=O)O    NCC(NC(=O)c1ccccc1)C(=O)O    -66                   -63                   >99
NCC(N=C(O)c1ccccc1)C(F)(F)F  NCC(NC(=O)c1ccccc1)C(F)(F)F  -41                   -42                   >99
NCC(N=C(O)c1ccccc1)C1CC1     NCC(NC(=O)c1ccccc1)C1CC1     -45                   -48                   >99
NCC(N=C(O)c1ccccc1)c1ccccc1  NCC(NC(=O)c1ccccc1)c1ccccc1  -40                   -41                   >99